## Isomers of C13H17N, calculated (isolated molecules, 298.15 K, ±1 kJ/mol)

isomer	enthalpy above the lowest of these (kJ/mol)
C/N=C(\Cc1ccc(C)cc1)C1CC1	0.0
C/N=C(/Cc1ccc(C)cc1)C1CC1	2.8